Reaction enthalpies from bond strengths, computed (isolated molecules, 298.15 K, bond dissociation enthalpies in kcal/mol, ±0.5 kcal/mol)

CC(=O)OC(C)C[SiH3] + chlorine (ClCl) → hydrogen chloride (Cl) + CC(C[SiH3])OC(=O)CCl; broken H-C in CC(=O)OC(C)C[SiH3] 98.5, Cl-Cl in chlorine (ClCl) 57.8; formed H-Cl in hydrogen chloride (Cl) 103.0, C-Cl in CC(C[SiH3])OC(=O)CCl 76.5; ΔH 156.3 - 179.5 = -23.2 kcal/mol